Bond dissociation enthalpy by substituent, computed (isolated molecules, 298.15 K, ±1.7 kJ/mol):

substituent,molecule,product,bond dissociation enthalpy (kJ/mol)
amino,NC(O)CBr,N[CH]O + [CH2]Br,369.1
hydroxy,OC(O)CBr,O[CH]O + [CH2]Br,380.3
H,OCCBr,[CH2]O + [CH2]Br,367.8
mercapto,OC(S)CBr,O[CH]S + [CH2]Br,349.8
cyano,N#CC(O)CBr,N#C[CH]O + [CH2]Br,321.9
chloromethyl,OC(CCl)CBr,O[CH]CCl + [CH2]Br,359.1
2-hydroxyethyl,OCCC(O)CBr,O[CH]CCO + [CH2]Br,363.1
silyl,OC([SiH3])CBr,O[CH][SiH3] + [CH2]Br,343.7